**Conformers, calculated (gas phase, atoms numbered as in the SMILES, hydrogens last, from a machine-learned potential, ±0.1 kcal/mol)**

CCc1ccc(NC(C)=O)c(F)c1

{"conformer": "1", "shape": "C1-C2-C3-C4 96°; C5-C6-N7-C8 1°; C6-N7-C8-C9 176°", "energy_above_the_lowest_kcal_per_mol": 0.00}
{"conformer": "2", "shape": "C1-C2-C3-C4 89°; C5-C6-N7-C8 -2°; C6-N7-C8-C9 -177°", "energy_above_the_lowest_kcal_per_mol": 0.02}
{"conformer": "3", "shape": "C1-C2-C3-C4 -84°; C5-C6-N7-C8 119°; C6-N7-C8-C9 0°", "energy_above_the_lowest_kcal_per_mol": 3.87}
{"conformer": "4", "shape": "C1-C2-C3-C4 -87°; C5-C6-N7-C8 -118°; C6-N7-C8-C9 4°", "energy_above_the_lowest_kcal_per_mol": 3.88}
{"conformer": "5", "shape": "C1-C2-C3-C4 -89°; C5-C6-N7-C8 -2°; C6-N7-C8-C9 1°", "energy_above_the_lowest_kcal_per_mol": 4.48}

CC(=O)O[C@H](CF)c1ccc([N+](=O)[O-])cc1

{"conformer": "1", "shape": "C1-C2-O4-C5 179°; C2-O4-C5-C6 -160°; O4-C5-C6-F7 66°; O4-C5-C8-C9 -138°; C10-C11-N12-O13 -2°", "energy_above_the_lowest_kcal_per_mol": 0.00}
{"conformer": "2", "shape": "C1-C2-O4-C5 -179°; C2-O4-C5-C6 -161°; O4-C5-C6-F7 67°; O4-C5-C8-C9 -139°; C10-C11-N12-O13 179°", "energy_above_the_lowest_kcal_per_mol": 0.01}
{"conformer": "3", "shape": "C1-C2-O4-C5 -176°; C2-O4-C5-C6 -158°; O4-C5-C6-F7 -65°; O4-C5-C8-C9 -137°; C10-C11-N12-O13 178°", "energy_above_the_lowest_kcal_per_mol": 0.46}
{"conformer": "4", "shape": "C1-C2-O4-C5 -179°; C2-O4-C5-C6 -81°; O4-C5-C6-F7 -62°; O4-C5-C8-C9 -144°; C10-C11-N12-O13 -179°", "energy_above_the_lowest_kcal_per_mol": 0.54}
{"conformer": "5", "shape": "C1-C2-O4-C5 175°; C2-O4-C5-C6 56°; O4-C5-C6-F7 153°; O4-C5-C8-C9 -89°; C10-C11-N12-O13 1°", "energy_above_the_lowest_kcal_per_mol": 3.62}

C(=C/[C@H]1C[C@@H]1c1ccncc1)/c1ccccc1

{"conformer": "1", "shape": "C1-C2-C3-C4 171°; C4-C5-C6-C7 -32°; C2-C1-C12-C13 -145°", "energy_above_the_lowest_kcal_per_mol": 0.00}
{"conformer": "2", "shape": "C1-C2-C3-C4 -118°; C4-C5-C6-C7 -33°; C2-C1-C12-C13 -35°", "energy_above_the_lowest_kcal_per_mol": 0.60}
{"conformer": "3", "shape": "C1-C2-C3-C4 -121°; C4-C5-C6-C7 -33°; C2-C1-C12-C13 146°", "energy_above_the_lowest_kcal_per_mol": 0.61}

C(=C\[C@H]1C[C@H]1c1ccncc1)/c1ccccc1

{"conformer": "1", "shape": "C1-C2-C3-C4 148°; C4-C5-C6-C7 -28°; C2-C1-C12-C13 -16°", "energy_above_the_lowest_kcal_per_mol": 0.00}
{"conformer": "2", "shape": "C1-C2-C3-C4 147°; C4-C5-C6-C7 -36°; C2-C1-C12-C13 170°", "energy_above_the_lowest_kcal_per_mol": 0.03}
{"conformer": "3", "shape": "C1-C2-C3-C4 147°; C4-C5-C6-C7 -22°; C2-C1-C12-C13 168°", "energy_above_the_lowest_kcal_per_mol": 0.04}
{"conformer": "4", "shape": "C1-C2-C3-C4 148°; C4-C5-C6-C7 -32°; C2-C1-C12-C13 -3°", "energy_above_the_lowest_kcal_per_mol": 0.06}

C(=C\[C@H]1C[C@@H]1c1ccncc1)/c1ccccc1

{"conformer": "1", "shape": "C1-C2-C3-C4 152°; C4-C5-C6-C7 -30°; C2-C1-C12-C13 18°", "energy_above_the_lowest_kcal_per_mol": 0.00}
{"conformer": "2", "shape": "C1-C2-C3-C4 19°; C4-C5-C6-C7 -31°; C2-C1-C12-C13 14°", "energy_above_the_lowest_kcal_per_mol": 0.81}
{"conformer": "3", "shape": "C1-C2-C3-C4 -95°; C4-C5-C6-C7 148°; C2-C1-C12-C13 167°", "energy_above_the_lowest_kcal_per_mol": 1.37}
{"conformer": "4", "shape": "C1-C2-C3-C4 145°; C4-C5-C6-C7 -124°; C2-C1-C12-C13 -172°", "energy_above_the_lowest_kcal_per_mol": 1.52}
{"conformer": "5", "shape": "C1-C2-C3-C4 145°; C4-C5-C6-C7 63°; C2-C1-C12-C13 12°", "energy_above_the_lowest_kcal_per_mol": 1.57}

C=C[C@H](OC(C)=O)OC(=O)CCC

{"conformer": "1", "shape": "C1-C2-C3-O4 -133°; C2-C3-O4-C5 166°; C3-O4-C5-C6 179°; C2-C3-O8-C9 -99°; C3-O8-C9-O10 7°", "energy_above_the_lowest_kcal_per_mol": 0.00}
{"conformer": "2", "shape": "C1-C2-C3-O4 -132°; C2-C3-O4-C5 164°; C3-O4-C5-C6 178°; C2-C3-O8-C9 -97°; C3-O8-C9-O10 4°", "energy_above_the_lowest_kcal_per_mol": 0.04}
{"conformer": "3", "shape": "C1-C2-C3-O4 -111°; C2-C3-O4-C5 96°; C3-O4-C5-C6 175°; C2-C3-O8-C9 -165°; C3-O8-C9-O10 1°", "energy_above_the_lowest_kcal_per_mol": 0.18}
{"conformer": "4", "shape": "C1-C2-C3-O4 -112°; C2-C3-O4-C5 95°; C3-O4-C5-C6 174°; C2-C3-O8-C9 -166°; C3-O8-C9-O10 4°", "energy_above_the_lowest_kcal_per_mol": 0.29}
{"conformer": "5", "shape": "C1-C2-C3-O4 121°; C2-C3-O4-C5 91°; C3-O4-C5-C6 173°; C2-C3-O8-C9 -165°; C3-O8-C9-O10 2°", "energy_above_the_lowest_kcal_per_mol": 0.54}